Enthalpies of isomers (computed, isolated molecules, 298.15 K)

C9H18S (±0.8 kJ/mol)

{"isomer": "CC(C)(C)[C@H]1CC[C@H](S)C1", "relative_enthalpy_kj_per_mol": 0}
{"isomer": "CC(C)(C)[C@H]1CC[C@@H](S)C1", "relative_enthalpy_kj_per_mol": 0}

C8H9BO3 (±2 kJ/mol)

{"isomer": "O/C=C\\c1cccc(B(O)O)c1", "relative_enthalpy_kj_per_mol": 0}
{"isomer": "C=C/C=C(\\B(O)O)C(=O)C#CC", "relative_enthalpy_kj_per_mol": 195}

C13H19ClFNO4S2 (±1.3 kJ/mol)

{"isomer": "CO[C@]1(S(=O)(=O)c2ccco2)CCN[C@](F)(Cl)[C@@H](SC)CC1", "relative_enthalpy_kj_per_mol": 0}
{"isomer": "CO[C@]1(S(=O)(=O)c2ccco2)CCN[C@@](F)(Cl)[C@H](SC)CC1", "relative_enthalpy_kj_per_mol": 5}
{"isomer": "CO[C@]1(S(=O)(=O)c2ccco2)CCN[C@](F)(Cl)[C@H](SC)CC1", "relative_enthalpy_kj_per_mol": 6}
{"isomer": "CO[C@]1(S(=O)(=O)c2ccco2)CCN[C@@](F)(Cl)[C@@H](SC)CC1", "relative_enthalpy_kj_per_mol": 14}

C8H14NP (±0.8 kJ/mol)

{"isomer": "CC#C/C(CP(C)C)=N\\C", "relative_enthalpy_kj_per_mol": 0}
{"isomer": "CC#C/C(CP(C)C)=N/C", "relative_enthalpy_kj_per_mol": 15}

C16H22 (±1.1 kJ/mol)

{"isomer": "c1ccc2c(c1)C[C@H]1CCCCCC[C@@H]1C2", "relative_enthalpy_kj_per_mol": 0}
{"isomer": "c1ccc2c(c1)C[C@@H]1CCCCCC[C@@H]1C2", "relative_enthalpy_kj_per_mol": 1}

C5H7N5O3 (±2 kJ/mol)

{"isomer": "CCOC(=O)NC(=O)n1ncnn1", "relative_enthalpy_kj_per_mol": 0}
{"isomer": "CC(=O)n1nnnc1O[C@H](N)C=O", "relative_enthalpy_kj_per_mol": 113}
{"isomer": "NN(/C=N/O)c1cc(C(=O)O)[nH]n1", "relative_enthalpy_kj_per_mol": 168}
{"isomer": "C=COC(=O)N(CN)c1nnno1", "relative_enthalpy_kj_per_mol": 171}

C8H13ClO (±0.8 kJ/mol)

{"isomer": "CC(C)[C@H]1CC[C@@H](Cl)C1=O", "relative_enthalpy_kj_per_mol": 0}
{"isomer": "CC(C)[C@H]1CC[C@H](Cl)C1=O", "relative_enthalpy_kj_per_mol": 3}

C14H18O2S (±3 kJ/mol)

{"isomer": "C=C[C@H](OC/C=C\\SC)c1ccc(OC)cc1", "relative_enthalpy_kj_per_mol": 0}
{"isomer": "C=C[C@H](OC/C=C/[S@@](C)=O)c1ccc(C)cc1", "relative_enthalpy_kj_per_mol": 13}